# Conformers, computed (gas phase, atoms numbered as in the SMILES, hydrogens last, from a machine-learned potential, ±0.1 kcal/mol)

## FC(F)(F)O[C@@H]1CCCCCO1

{"conformer": "1", "shape": "F1-C2-O5-C6 -79°; C2-O5-C6-C7 -174°", "energy_above_the_lowest_kcal_per_mol": 0.00}
{"conformer": "2", "shape": "F1-C2-O5-C6 -58°; C2-O5-C6-C7 -150°", "energy_above_the_lowest_kcal_per_mol": 0.15}
{"conformer": "3", "shape": "F1-C2-O5-C6 67°; C2-O5-C6-C7 -152°", "energy_above_the_lowest_kcal_per_mol": 2.79}
{"conformer": "4", "shape": "F1-C2-O5-C6 -78°; C2-O5-C6-C7 -174°", "energy_above_the_lowest_kcal_per_mol": 3.44}
{"conformer": "5", "shape": "F1-C2-O5-C6 175°; C2-O5-C6-C7 -157°", "energy_above_the_lowest_kcal_per_mol": 3.98}

## FC(F)(F)O[C@@H]1CCCCCS[C@H]1C#C[C@@H]1CCCSC1

{"conformer": "1", "shape": "F1-C2-O5-C6 -59°; C2-O5-C6-C7 -121°; C15 on C16 equatorial", "energy_above_the_lowest_kcal_per_mol": 0.00}
{"conformer": "2", "shape": "F1-C2-O5-C6 77°; C2-O5-C6-C7 -66°; C15 on C16 equatorial", "energy_above_the_lowest_kcal_per_mol": 0.72}
{"conformer": "3", "shape": "F1-C2-O5-C6 -176°; C2-O5-C6-C7 -126°; C15 on C16 equatorial", "energy_above_the_lowest_kcal_per_mol": 3.40}
{"conformer": "4", "shape": "F1-C2-O5-C6 61°; C2-O5-C6-C7 -123°", "energy_above_the_lowest_kcal_per_mol": 5.44}
{"conformer": "5", "shape": "F1-C2-O5-C6 178°; C2-O5-C6-C7 -105°", "energy_above_the_lowest_kcal_per_mol": 6.42}

## FC(F)(F)O[C@@H]1CCCCSCS1

{"conformer": "1", "shape": "F1-C2-O5-C6 63°; C2-O5-C6-C7 -141°", "energy_above_the_lowest_kcal_per_mol": 0.00}
{"conformer": "2", "shape": "F1-C2-O5-C6 -176°; C2-O5-C6-C7 -138°", "energy_above_the_lowest_kcal_per_mol": 1.22}
{"conformer": "3", "shape": "F1-C2-O5-C6 -59°; C2-O5-C6-C7 -122°", "energy_above_the_lowest_kcal_per_mol": 2.45}

## FC(F)(F)O[C@@H]1CCCN1CCc1ccccc1

{"conformer": "1", "shape": "F1-C2-O5-C6 55°; C2-O5-C6-C7 -108°; C9-N10-C11-C12 168°; N10-C11-C12-C13 -178°; C11-C12-C13-C14 91°", "energy_above_the_lowest_kcal_per_mol": 0.00}
{"conformer": "2", "shape": "F1-C2-O5-C6 -64°; C2-O5-C6-C7 -102°; C9-N10-C11-C12 171°; N10-C11-C12-C13 -55°; C11-C12-C13-C14 115°", "energy_above_the_lowest_kcal_per_mol": 0.31}
{"conformer": "3", "shape": "F1-C2-O5-C6 177°; C2-O5-C6-C7 -107°; C9-N10-C11-C12 68°; N10-C11-C12-C13 177°; C11-C12-C13-C14 84°", "energy_above_the_lowest_kcal_per_mol": 0.38}
{"conformer": "4", "shape": "F1-C2-O5-C6 57°; C2-O5-C6-C7 -104°; C9-N10-C11-C12 87°; N10-C11-C12-C13 -62°; C11-C12-C13-C14 109°", "energy_above_the_lowest_kcal_per_mol": 0.58}
{"conformer": "5", "shape": "F1-C2-O5-C6 -63°; C2-O5-C6-C7 -102°; C9-N10-C11-C12 -73°; N10-C11-C12-C13 62°; C11-C12-C13-C14 64°", "energy_above_the_lowest_kcal_per_mol": 1.60}

## FC(F)(F)O[C@@H]1CCCNC1

{"conformer": "1", "shape": "F1-C2-O5-C6 59°; C2-O5-C6-C7 -114°; O5 on C6 equatorial", "energy_above_the_lowest_kcal_per_mol": 0.00}
{"conformer": "2", "shape": "F1-C2-O5-C6 58°; C2-O5-C6-C7 -103°; O5 on C6 axial", "energy_above_the_lowest_kcal_per_mol": 0.38}
{"conformer": "3", "shape": "F1-C2-O5-C6 -164°; C2-O5-C6-C7 -67°; O5 on C6 equatorial", "energy_above_the_lowest_kcal_per_mol": 0.85}
{"conformer": "4", "shape": "F1-C2-O5-C6 80°; C2-O5-C6-C7 -66°; O5 on C6 axial", "energy_above_the_lowest_kcal_per_mol": 0.91}
{"conformer": "5", "shape": "F1-C2-O5-C6 162°; C2-O5-C6-C7 -174°; O5 on C6 equatorial", "energy_above_the_lowest_kcal_per_mol": 1.62}

## FC(F)(F)O[C@@H]1CCCNCC1

{"conformer": "1", "shape": "F1-C2-O5-C6 -61°; C2-O5-C6-C7 -112°", "energy_above_the_lowest_kcal_per_mol": 0.00}
{"conformer": "2", "shape": "F1-C2-O5-C6 -62°; C2-O5-C6-C7 -106°", "energy_above_the_lowest_kcal_per_mol": 0.75}
{"conformer": "3", "shape": "F1-C2-O5-C6 -176°; C2-O5-C6-C7 -137°", "energy_above_the_lowest_kcal_per_mol": 1.02}
{"conformer": "4", "shape": "F1-C2-O5-C6 -81°; C2-O5-C6-C7 -170°", "energy_above_the_lowest_kcal_per_mol": 1.05}
{"conformer": "5", "shape": "F1-C2-O5-C6 56°; C2-O5-C6-C7 -101°", "energy_above_the_lowest_kcal_per_mol": 1.24}